**Calculated heats of reaction (gas phase, 298.15 K, machine-learned potential, ±3 kJ/mol)**

{"reaction": "CC (ethane) + O=CNc1nnsn1 = CC(=O)Nc1nnsn1 + C (methane)", "type": "reverse of the exchange of groups with methane", "heat_of_reaction_kj_per_mol": -35.3}